Geometry and vibrations (computed, gas phase, Å, at the energy minimum)

**CS[C@@H](F)c1c(C)nc(CNO)nc1C=O, C9H12FN3O2S**

28
CS[C@@H](F)c1c(C)nc(CNO)nc1C=O C9H12FN3O2S
C 2.6275 -0.5950 3.6414
S 1.5461 0.2984 2.5099
C 0.9118 -1.1030 1.5921
F 0.0030 -1.8410 2.3496
C 0.2516 -0.6194 0.3326
C -1.0670 -0.1230 0.3188
C -1.9289 -0.0282 1.5400
N -1.6215 0.2953 -0.8193
C -0.8943 0.2453 -1.9371
C -1.5703 0.7244 -3.1975
N -2.3626 1.9261 -3.0164
O -1.4646 2.9305 -2.5025
N 0.3536 -0.1936 -2.0270
C 0.9204 -0.6166 -0.8896
C 2.3364 -1.0544 -1.1052
O 3.1177 -1.3706 -0.2398
H 3.3766 -1.1480 3.0794
H 3.1205 0.1510 4.2591
H 2.0512 -1.2631 4.2747
H 1.7403 -1.7670 1.3704
H -2.3520 -1.0041 1.7738
H -1.3602 0.2952 2.4077
H -2.7352 0.6696 1.3368
H -2.2539 -0.0513 -3.5502
H -0.8187 0.8955 -3.9628
H -2.9782 1.7559 -2.2265
H -1.5608 3.6387 -3.1417
H 2.6120 -1.0475 -2.1705

Vibrational wavenumbers, cm⁻¹: 29, 40, 46, 71, 82, 106, 126, 160, 167, 170, 201, 208, 220, 238, 248, 282, 296, 349, 395, 408, 435, 469, 540, 546, 575, 593, 691, 732, 737, 759, 810, 839, 869, 950, 981, 983, 993, 1002, 1017, 1025, 1053, 1063, 1070, 1155, 1208, 1229, 1279, 1283, 1322, 1348, 1358, 1364, 1388, 1394, 1421, 1429, 1454, 1466, 1477, 1484, 1492, 1494, 1518, 1595, 1614, 1763, 2992, 3053, 3054, 3060, 3136, 3139, 3143, 3149, 3157, 3165, 3477, 3841
Zero-point energy: 133.6 kcal/mol
Entropy at 298.15 K (vibrations below 60 cm^-1 counted as 60): 556.0 J/(mol K)
Rotational constants (GHz): 0.822, 0.287, 0.251

**CS[C@@H](N(C)c1nnoc1OC(F)(F)F)[P@@](C)CCc1nnon1, C10H14F3N6O3PS**

38
CS[C@@H](N(C)c1nnoc1OC(F)(F)F)[P@@](C)CCc1nnon1 C10H14F3N6O3PS
C 3.5959 0.0202 -2.0900
S 3.2943 1.0550 -0.6404
C 1.5283 0.7307 -0.3263
N 1.2119 -0.4062 0.5362
C 1.9474 -0.4729 1.7975
C 1.0686 -1.6300 -0.1014
N 2.0810 -2.5026 -0.4535
N 1.6703 -3.5338 -0.9927
O 0.1452 -3.4066 -1.0632
C -0.0797 -2.2556 -0.4944
O -1.3260 -1.7637 -0.3554
C -2.3926 -2.5994 -0.6040
F -2.3454 -3.6811 0.1514
F -3.4718 -1.9091 -0.3124
F -2.4397 -2.9648 -1.8715
P 0.7899 2.2936 0.3906
C 0.8106 3.3184 -1.1299
C -0.9906 1.7969 0.3482
C -1.4528 1.1127 1.6286
C -2.8798 0.7024 1.5754
N -3.4510 -0.1639 2.4946
N -4.6531 -0.3165 2.1742
O -4.8983 0.4452 1.0396
N -3.7482 1.0772 0.6867
H 2.8805 0.2528 -2.8765
H 3.5585 -1.0360 -1.8414
H 4.5948 0.2703 -2.4396
H 1.0533 0.5466 -1.2935
H 1.4682 -1.2090 2.4399
H 1.9061 0.5008 2.2821
H 2.9945 -0.7444 1.6506
H 0.3396 2.8076 -1.9719
H 0.2708 4.2437 -0.9322
H 1.8376 3.5649 -1.3879
H -1.1800 1.1518 -0.5138
H -1.5658 2.7118 0.1911
H -1.3130 1.7738 2.4864
H -0.8596 0.2191 1.8187

Vibrational wavenumbers, cm⁻¹: 11, 12, 26, 39, 42, 50, 62, 68, 92, 96, 97, 109, 135, 160, 165, 172, 184, 196, 198, 213, 223, 243, 251, 273, 284, 298, 309, 319, 380, 408, 422, 442, 498, 554, 561, 623, 655, 662, 670, 689, 699, 710, 713, 719, 726, 729, 748, 764, 786, 803, 814, 911, 914, 916, 942, 944, 958, 978, 984, 998, 1049, 1068, 1088, 1107, 1142, 1155, 1161, 1180, 1202, 1226, 1237, 1268, 1280, 1287, 1313, 1318, 1325, 1355, 1375, 1382, 1441, 1456, 1459, 1467, 1470, 1474, 1476, 1488, 1489, 1495, 1497, 1522, 1599, 1671, 3027, 3028, 3029, 3038, 3048, 3054, 3082, 3106, 3110, 3115, 3134, 3138, 3146, 3157
Zero-point energy: 166.4 kcal/mol
Entropy at 298.15 K (vibrations below 60 cm^-1 counted as 60): 719.8 J/(mol K)
Rotational constants (GHz): 0.267, 0.171, 0.120

**CSC(N)(N)c1cccc(NC(=O)n2cccn2)c1B(O)O, C12H16BN5O3S**

38
CSC(N)(N)c1cccc(NC(=O)n2cccn2)c1B(O)O C12H16BN5O3S
C 4.6614 0.6912 1.8861
S 3.4778 -0.2445 0.9017
C 1.8832 0.2163 1.7446
N 1.7565 1.6589 1.7572
N 1.8493 -0.1695 3.1352
C 0.8436 -0.5621 0.9293
C 0.2649 -1.7057 1.4802
C -0.6283 -2.4817 0.7528
C -0.9392 -2.1317 -0.5505
C -0.3860 -0.9760 -1.0876
N -0.6977 -0.6361 -2.4482
C -1.9507 -0.5650 -2.9689
O -2.2587 -0.8659 -4.0970
N -2.9361 -0.0549 -2.0804
C -4.2714 -0.2841 -2.1971
C -4.8805 0.4202 -1.1928
C -3.8234 1.0732 -0.5207
N -2.6487 0.7864 -1.0570
C 0.4931 -0.1557 -0.3740
B 0.8720 1.2423 -1.0419
O 2.1462 1.6173 -1.3430
O -0.1050 2.1355 -1.3086
H 5.6226 0.5922 1.3879
H 4.3758 1.7379 1.9303
H 4.7413 0.2778 2.8889
H 0.8401 1.9156 2.1035
H 1.8978 2.0734 0.8474
H 2.4479 0.4640 3.6483
H 2.1959 -1.1099 3.2668
H 0.4911 -1.9873 2.4963
H -1.0654 -3.3636 1.1987
H -1.6036 -2.7397 -1.1499
H -0.0229 -0.9109 -3.1455
H -4.6463 -0.9184 -2.9792
H -5.9311 0.4661 -0.9738
H -3.8715 1.7450 0.3190
H 2.7952 0.9811 -1.0163
H -0.9891 1.7684 -1.1419

Vibrational wavenumbers, cm⁻¹: 31, 44, 53, 67, 83, 91, 106, 110, 132, 142, 150, 174, 201, 208, 223, 253, 257, 280, 303, 326, 347, 385, 387, 403, 426, 459, 496, 519, 530, 551, 569, 582, 604, 623, 653, 668, 677, 706, 717, 737, 740, 762, 770, 781, 787, 834, 858, 881, 889, 902, 915, 919, 932, 951, 969, 979, 981, 991, 1039, 1055, 1064, 1092, 1108, 1139, 1156, 1181, 1195, 1215, 1225, 1249, 1274, 1284, 1303, 1331, 1336, 1357, 1365, 1404, 1431, 1443, 1448, 1470, 1473, 1482, 1495, 1496, 1568, 1612, 1638, 1639, 1648, 1791, 3051, 3140, 3160, 3181, 3200, 3226, 3255, 3276, 3293, 3506, 3512, 3590, 3596, 3604, 3608, 3715
Zero-point energy: 185.9 kcal/mol
Entropy at 298.15 K (vibrations below 60 cm^-1 counted as 60): 625.8 J/(mol K)
Rotational constants (GHz): 0.545, 0.164, 0.157